**Computed reaction thermochemistry (gas phase, 298.15 K, machine-learned potential, ±0.7 kcal/mol)**

{"reaction": "CC(C)(C)C(N)(O)CB(O)O -> CC(C)(C)C(N)=CB(O)O + O (water)", "type": "loss of water", "heat_of_reaction_kcal_per_mol": 8.6, "delta_g_kcal_per_mol": -3.5}
{"reaction": "CC(C)(C)C(N)(O)CB(O)O + C (methane) -> CC(C)(C)C(N)O + CCB(O)O", "type": "exchange of groups with methane", "heat_of_reaction_kcal_per_mol": 10.2, "delta_g_kcal_per_mol": 6.4}
{"reaction": "CC(C)(C)C(N)(O)CB(O)O + ClCl (chlorine) -> CC(C)(CCl)C(N)(O)CB(O)O + Cl (hydrogen chloride)", "type": "chlorination of a saturated carbon", "heat_of_reaction_kcal_per_mol": -27.9, "delta_g_kcal_per_mol": -27.1}
{"reaction": "CC(C)(C)C(N)(O)CB(O)O + ClCl (chlorine) -> CC(C)(C)C(N)(O)C(Cl)B(O)O + Cl (hydrogen chloride)", "type": "chlorination of a saturated carbon", "heat_of_reaction_kcal_per_mol": -29.0, "delta_g_kcal_per_mol": -27.7}
{"reaction": "CC(=O)c1cccc2ccc(Cl)cc12 + CN (methylamine) -> CN=C(C)c1cccc2ccc(Cl)cc12 + O (water)", "type": "imine formation with methylamine", "heat_of_reaction_kcal_per_mol": -0.2, "delta_g_kcal_per_mol": 0.8}
{"reaction": "CC(=O)c1cccc2ccc(Cl)cc12 + CO (methanol) -> COC(C)(O)c1cccc2ccc(Cl)cc12", "type": "addition of methanol to the carbonyl group", "heat_of_reaction_kcal_per_mol": -8.8, "delta_g_kcal_per_mol": 4.7}
{"reaction": "CC(=O)c1cccc2ccc(Cl)cc12 + C#N (hydrogen cyanide) -> CC(O)(C#N)c1cccc2ccc(Cl)cc12", "type": "addition of hydrogen cyanide to the carbonyl group", "heat_of_reaction_kcal_per_mol": -8.2, "delta_g_kcal_per_mol": 3.4}
{"reaction": "CC(=O)c1cccc2ccc(Cl)cc12 + O (water) -> CC(O)(O)c1cccc2ccc(Cl)cc12", "type": "hydration of the carbonyl group", "heat_of_reaction_kcal_per_mol": -3.9, "delta_g_kcal_per_mol": 8.1}
{"reaction": "O=NOCC(=O)O + C (methane) -> CC(=O)O (acetic acid) + CON=O (methyl nitrite)", "type": "exchange of groups with methane", "heat_of_reaction_kcal_per_mol": 0.7, "delta_g_kcal_per_mol": -2.2}
{"reaction": "O=NOCC(=O)O + CN (methylamine) -> CNC(=O)CON=O + O (water)", "type": "condensation of the acid with methylamine", "heat_of_reaction_kcal_per_mol": -9.6, "delta_g_kcal_per_mol": -9.1}
{"reaction": "O=NOCC(=O)O + ClCl (chlorine) -> O=NOC(Cl)C(=O)O + Cl (hydrogen chloride)", "type": "chlorination of a saturated carbon", "heat_of_reaction_kcal_per_mol": -24.8, "delta_g_kcal_per_mol": -24.4}
{"reaction": "O=NOCC(=O)O + CO (methanol) -> COC(=O)CON=O + O (water)", "type": "esterification with methanol", "heat_of_reaction_kcal_per_mol": -5.2, "delta_g_kcal_per_mol": -4.0}